# Vibrations (calculated, isolated molecules, harmonic)

## N#CCCO/C=C\c1ccccc1, C11H11NO

Vibrational wavenumbers, cm⁻¹: 17, 35, 58, 91, 120, 166, 189, 280, 317, 372, 396, 411, 423, 504, 541, 577, 626, 705, 745, 753, 785, 796, 814, 858, 932, 938, 957, 990, 1006, 1007, 1018, 1052, 1054, 1100, 1110, 1148, 1174, 1206, 1225, 1251, 1290, 1312, 1331, 1348, 1365, 1415, 1450, 1482, 1484, 1518, 1533, 1622, 1650, 1708, 2299, 3043, 3070, 3117, 3139, 3146, 3172, 3183, 3184, 3194, 3207, 3236
Zero-point energy: 510 kJ/mol
Entropy at 298.15 K (vibrations below 60 cm^-1 counted as 60): 459.5 J/(mol K)
Rotational constants (GHz): 2.299, 0.299, 0.283

## N#CCO/C=C\C(F)F, C5H5F2NO

Vibrational wavenumbers, cm⁻¹: 6, 33, 74, 136, 199, 263, 319, 342, 439, 526, 569, 601, 726, 762, 905, 942, 948, 1045, 1087, 1125, 1148, 1179, 1254, 1319, 1378, 1384, 1402, 1476, 1499, 1736, 2297, 3059, 3134, 3146, 3176, 3227
Zero-point energy: 256 kJ/mol
Entropy at 298.15 K (vibrations below 60 cm^-1 counted as 60): 401.8 J/(mol K)
Rotational constants (GHz): 4.417, 0.644, 0.608

## N#CCO/C=C/[C@@H]1CO1, C6H7NO2

Vibrational wavenumbers, cm⁻¹: 57, 72, 127, 159, 189, 298, 314, 363, 414, 470, 545, 648, 816, 839, 874, 912, 958, 964, 999, 1048, 1096, 1153, 1164, 1196, 1217, 1283, 1292, 1316, 1359, 1398, 1449, 1493, 1532, 1715, 2297, 3052, 3111, 3137, 3142, 3197, 3207, 3212
Zero-point energy: 324 kJ/mol
Entropy at 298.15 K (vibrations below 60 cm^-1 counted as 60): 394.0 J/(mol K)
Rotational constants (GHz): 3.027, 0.868, 0.730

## N#CCO/C=C\[C@@H]1CO1, C6H7NO2

Vibrational wavenumbers, cm⁻¹: 14, 55, 84, 133, 213, 276, 331, 347, 360, 546, 581, 703, 758, 844, 846, 911, 928, 955, 970, 1054, 1099, 1149, 1160, 1170, 1196, 1252, 1281, 1319, 1372, 1400, 1469, 1496, 1529, 1730, 2296, 3047, 3109, 3140, 3170, 3171, 3205, 3210
Zero-point energy: 322 kJ/mol
Entropy at 298.15 K (vibrations below 60 cm^-1 counted as 60): 399.8 J/(mol K)
Rotational constants (GHz): 4.402, 0.691, 0.650

## N#CCO/C=C/CCO, C6H9NO2

Vibrational wavenumbers, cm⁻¹: 30, 57, 105, 163, 185, 228, 293, 319, 349, 368, 385, 508, 545, 655, 810, 875, 909, 923, 963, 977, 1033, 1049, 1094, 1140, 1189, 1225, 1254, 1301, 1324, 1358, 1381, 1391, 1402, 1426, 1481, 1493, 1517, 1709, 2295, 3010, 3037, 3050, 3092, 3108, 3141, 3174, 3213, 3816
Zero-point energy: 385 kJ/mol
Entropy at 298.15 K (vibrations below 60 cm^-1 counted as 60): 409.8 J/(mol K)
Rotational constants (GHz): 2.419, 0.979, 0.795

## N#CCO/C=C/c1ccc(C#N)cc1, C11H8N2O

Vibrational wavenumbers, cm⁻¹: 32, 46, 61, 104, 144, 169, 179, 228, 266, 323, 356, 385, 408, 446, 481, 537, 552, 559, 621, 657, 734, 765, 818, 850, 864, 885, 914, 958, 976, 989, 1001, 1039, 1049, 1131, 1191, 1201, 1226, 1262, 1299, 1312, 1334, 1352, 1368, 1402, 1443, 1491, 1549, 1603, 1659, 1696, 2280, 2297, 3053, 3142, 3186, 3191, 3192, 3210, 3211, 3218
Zero-point energy: 430 kJ/mol
Entropy at 298.15 K (vibrations below 60 cm^-1 counted as 60): 468.6 J/(mol K)
Rotational constants (GHz): 2.247, 0.269, 0.244